Acidities of C#Cc1cc(F)on1, computed (isolated molecules, 298.15 K, from a machine-learned potential, ±0.02 eV)

| ion formed | atom | deprotonation enthalpy (eV) |
| --- | --- | --- |
| [C-]#Cc1cc(F)on1 | C | 15.638 |